**Bonds broken and formed, computed (isolated molecules, 298.15 K, bond dissociation enthalpies in kcal/mol, from a machine-learned potential, ±0.5 kcal/mol)**

CC(=O)NCN(C)C(=O)CCl + S -> SCCl + CC(=O)NCN(C)C=O; broken C-C in CC(=O)NCN(C)C(=O)CCl 82.7, S-H in S 90.9; formed C-S in SCCl 71.1, C-H in CC(=O)NCN(C)C=O 95.3; ΔH 173.6 - 166.4 = 7.2 kcal/mol

CC(=O)NCN(C)C(=O)CF + F -> CC(=O)F + CN(CN)C(=O)CF; broken C-N in CC(=O)NCN(C)C(=O)CF 99.2, F-H in F 136.3; formed C-F in CC(=O)F 121.7, N-H in CN(CN)C(=O)CF 102.2; ΔH 235.5 - 223.9 = 11.6 kcal/mol